# Tautomeric equilibria (computed, gas phase, 298.15 K, ±1.2 kJ/mol)

| tautomer A | tautomer B | ΔH (A to B) (kJ/mol) | ΔG (A to B) (kJ/mol) |
| --- | --- | --- | --- |
| O=CC1COC(F)C1 | OC=C1COC(F)C1 | 34.8 | 34.7 |
| O=C(CBr)NO | ON=C(O)CBr | 27.1 | 27.6 |
| O=C(CBr)NO | ONC(O)=CBr | 93.5 | 95.1 |
| O=C(CBr)NO | O=NC(O)CBr | 102.6 | 103.3 |